# Calculated conformers (gas phase, atoms numbered as in the SMILES, hydrogens last, ±0.4 kJ/mol)

## C=C[C@@H](S/C=C\C1CC1)c1ccc(C)cc1

conformer: shape | energy above the lowest (kJ/mol)
- 1: C1-C2-C3-S4 113°; C2-C3-S4-C5 -62°; C3-S4-C5-C6 -147°; C5-C6-C7-C8 153°; C2-C3-C10-C11 118° | 0.0
- 2: C1-C2-C3-S4 -2°; C2-C3-S4-C5 75°; C3-S4-C5-C6 -139°; C5-C6-C7-C8 149°; C2-C3-C10-C11 -26° | 2.8
- 3: C1-C2-C3-S4 108°; C2-C3-S4-C5 167°; C3-S4-C5-C6 64°; C5-C6-C7-C8 158°; C2-C3-C10-C11 118° | 5.2
- 4: C1-C2-C3-S4 116°; C2-C3-S4-C5 -60°; C3-S4-C5-C6 178°; C5-C6-C7-C8 72°; C2-C3-C10-C11 115° | 7.4
- 5: C1-C2-C3-S4 112°; C2-C3-S4-C5 176°; C3-S4-C5-C6 171°; C5-C6-C7-C8 143°; C2-C3-C10-C11 110° | 8.8

## C=C[C@@H](S/C=C/C1CC1)c1ccc(F)cc1

- 1: C1-C2-C3-S4 -129°; C2-C3-S4-C5 -178°; C3-S4-C5-C6 -119°; C5-C6-C7-C8 -91°; C2-C3-C10-C11 -68° | 0.0
- 2: C1-C2-C3-S4 112°; C2-C3-S4-C5 -60°; C3-S4-C5-C6 -134°; C5-C6-C7-C8 -22°; C2-C3-C10-C11 121° | 0.6
- 3: C1-C2-C3-S4 3°; C2-C3-S4-C5 78°; C3-S4-C5-C6 125°; C5-C6-C7-C8 94°; C2-C3-C10-C11 155° | 1.1
- 4: C1-C2-C3-S4 110°; C2-C3-S4-C5 174°; C3-S4-C5-C6 134°; C5-C6-C7-C8 23°; C2-C3-C10-C11 -62° | 1.7
- 5: C1-C2-C3-S4 121°; C2-C3-S4-C5 76°; C3-S4-C5-C6 -124°; C5-C6-C7-C8 -90°; C2-C3-C10-C11 -7° | 3.8

## C=C[C@@H](S/C=C\C1CC1)c1ccc(F)cc1

- 1: C1-C2-C3-S4 112°; C2-C3-S4-C5 -62°; C3-S4-C5-C6 -145°; C5-C6-C7-C8 153°; C2-C3-C10-C11 118° | 0.0
- 2: C1-C2-C3-S4 115°; C2-C3-S4-C5 -60°; C3-S4-C5-C6 -167°; C5-C6-C7-C8 131°; C2-C3-C10-C11 118° | 6.9
- 3: C1-C2-C3-S4 -124°; C2-C3-S4-C5 -172°; C3-S4-C5-C6 180°; C5-C6-C7-C8 81°; C2-C3-C10-C11 -76° | 8.1
- 4: C1-C2-C3-S4 111°; C2-C3-S4-C5 176°; C3-S4-C5-C6 178°; C5-C6-C7-C8 -131°; C2-C3-C10-C11 107° | 9.3
- 5: C1-C2-C3-S4 -4°; C2-C3-S4-C5 73°; C3-S4-C5-C6 -178°; C5-C6-C7-C8 -132°; C2-C3-C10-C11 -23° | 10.5

## C=C[C@@H](S/C=C/C1CCC1)C(C)=O

- 1: C1-C2-C3-S4 125°; C2-C3-S4-C5 -171°; C3-S4-C5-C6 140°; C5-C6-C7-C8 -126°; C2-C3-C11-C12 -39° | 0.0
- 2: C1-C2-C3-S4 112°; C2-C3-S4-C5 58°; C3-S4-C5-C6 -135°; C5-C6-C7-C8 128°; C2-C3-C11-C12 151° | 1.5
- 3: C1-C2-C3-S4 110°; C2-C3-S4-C5 58°; C3-S4-C5-C6 -130°; C5-C6-C7-C8 129°; C2-C3-C11-C12 151° | 1.6
- 4: C1-C2-C3-S4 -5°; C2-C3-S4-C5 -178°; C3-S4-C5-C6 -138°; C5-C6-C7-C8 -11°; C2-C3-C11-C12 -50° | 2.1
- 5: C1-C2-C3-S4 -121°; C2-C3-S4-C5 60°; C3-S4-C5-C6 -140°; C5-C6-C7-C8 -134°; C2-C3-C11-C12 145° | 6.1

## C=C[C@@H](S/C=C\C1CCC1)C(C)=O

- 1: C1-C2-C3-S4 112°; C2-C3-S4-C5 60°; C3-S4-C5-C6 -147°; C5-C6-C7-C8 -115°; C2-C3-C11-C12 152° | 0.0
- 2: C1-C2-C3-S4 111°; C2-C3-S4-C5 60°; C3-S4-C5-C6 -154°; C5-C6-C7-C8 145°; C2-C3-C11-C12 152° | 0.1
- 3: C1-C2-C3-S4 125°; C2-C3-S4-C5 -173°; C3-S4-C5-C6 166°; C5-C6-C7-C8 120°; C2-C3-C11-C12 -41° | 2.1
- 4: C1-C2-C3-S4 -122°; C2-C3-S4-C5 61°; C3-S4-C5-C6 -157°; C5-C6-C7-C8 140°; C2-C3-C11-C12 145° | 4.3

## C=C[C@@H](S/C=C/C1CCC1)C(C)C

- 1: C1-C2-C3-S4 112°; C2-C3-S4-C5 -62°; C3-S4-C5-C6 -143°; C5-C6-C7-C8 123°; C2-C3-C11-C12 179° | 0.0
- 2: C1-C2-C3-S4 115°; C2-C3-S4-C5 -68°; C3-S4-C5-C6 -140°; C5-C6-C7-C8 -117°; C2-C3-C11-C12 -66° | 3.9
- 3: C1-C2-C3-S4 114°; C2-C3-S4-C5 -63°; C3-S4-C5-C6 179°; C5-C6-C7-C8 115°; C2-C3-C11-C12 179° | 4.0